# Enthalpies of isomers, computed (isolated molecules, 298.15 K)

## C9H15NO (±0.9 kJ/mol)

isomer: relative enthalpy (kJ/mol)
C#CC/C(=N\CC(C)C)OC: 0
C#CC/C(=N/CC(C)C)OC: 17

## C8H16O4S (±1 kJ/mol)

CC(C)[C@@H]1CO[C@@H](OS(C)(=O)=O)C1: 0
CC(C)[C@@H]1CO[C@H](OS(C)(=O)=O)C1: 3

## C15H27N3OS (±1.3 kJ/mol)

O=C(NC1CCCCCC1)N[C@@]12CCC[C@H]1NCSC2: 0
O=C(NC1CCCCCC1)N[C@@]12CCC[C@@H]1NCSC2: 5

## C13H20FN3O4SSi (±1.4 kJ/mol)

C[Si](C)(C)COC(=O)[C@@H]1C[C@H](N)S[C@H]1NC(=O)c1cnc(F)o1: 0
C[Si](C)(C)COC(=O)[C@@H]1C[C@@H](N)S[C@@H]1NC(=O)c1cnc(F)o1: 1
C[Si](C)(C)COC(=O)[C@@H]1C[C@@H](N)S[C@H]1NC(=O)c1cnc(F)o1: 1
C[Si](C)(C)COC(=O)[C@@H]1C[C@H](N)S[C@@H]1NC(=O)c1cnc(F)o1: 5

## C10H22N2OS3 (±1.1 kJ/mol)

CO[C@@]1(C(C)(C)CS)N[C@@H](S)C[C@H](S)[C@H]1N: 0
CO[C@@]1(C(C)(C)CS)N[C@@H](S)C[C@@H](S)[C@@H]1N: 16
CO[C@@]1(C(C)(C)CS)N[C@@H](S)C[C@@H](S)[C@H]1N: 20

## C8H13NO3Si (±2 kJ/mol)

C[Si](C)(C)[C@@H]1C(=O)NC(=O)[C@H]1C=O: 0
C[Si](C)(C)CC(=O)OC(=O)CC#N: 54